Bond dissociation enthalpies of Cc1cccc(C=CCCc2ccccc2)c1, computed (isolated molecules, 298.15 K, ±3 kJ/mol)

bond: radicals formed; bond dissociation enthalpy (kJ/mol)
- C-C: [CH2]C=Cc1cccc(C)c1 + benzyl radical, [CH2]c1ccccc1; 246
- C-H: Cc1cccc(C=C[CH]Cc2ccccc2)c1 + hydrogen atom, [H]; 336
- C-H: Cc1cccc(C=CC[CH]c2ccccc2)c1 + hydrogen atom, [H]; 369
- C-H: [CH2]c1cccc(C=CCCc2ccccc2)c1 + hydrogen atom, [H]; 377
- C-C: [CH]=Cc1cccc(C)c1 + [CH2]Cc1ccccc1; 425
- C-H: Cc1cccc([C]=CCCc2ccccc2)c1 + hydrogen atom, [H]; 427
- C-C: methyl radical, [CH3] + [c]1cccc(C=CCCc2ccccc2)c1; 431
- C-C: [CH2]CC=Cc1cccc(C)c1 + phenyl radical, [c]1ccccc1; 432
- C-H: Cc1cccc(C=[C]CCc2ccccc2)c1 + hydrogen atom, [H]; 452
- C-H: Cc1cc[c]c(C=CCCc2ccccc2)c1 + hydrogen atom, [H]; 469
- C-H: Cc1c[c]cc(C=CCCc2ccccc2)c1 + hydrogen atom, [H]; 470
- C-H: Cc1cccc(C=CCCc2[c]cccc2)c1 + hydrogen atom, [H]; 470
- C-H: Cc1cccc(C=CCCc2c[c]ccc2)c1 + hydrogen atom, [H]; 470
- C-H: Cc1[c]c(C=CCCc2ccccc2)ccc1 + hydrogen atom, [H]; 472
- C-H: Cc1cccc(C=CCCc2cc[c]cc2)c1 + hydrogen atom, [H]; 472
- C-H: Cc1[c]ccc(C=CCCc2ccccc2)c1 + hydrogen atom, [H]; 472
- C-C: Cc1c[c]ccc1 + [CH]=CCCc1ccccc1; 488